A relaxed molecule: calculated positions (bohr); atoms in the order of the SMILES, hydrogens last

**C#C[C@@H](C=C)C[C@@H](F)C=C**

atom,x (bohr),y (bohr),z (bohr)
C1,1.375,5.500,0.568
C2,1.791,3.264,0.422
C3,2.211,0.538,0.265
C4,3.920,-0.445,2.322
C5,4.897,0.910,4.200
C6,-0.321,-0.889,0.311
C7,-1.971,-0.310,-1.957
F8,-0.701,-1.120,-4.116
C9,-4.489,-1.575,-1.787
C10,-5.315,-3.321,-3.397
H11,1.033,7.474,0.684
H12,3.107,0.134,-1.552
H13,4.329,-2.449,2.191
H14,4.521,2.911,4.371
H15,6.099,0.037,5.599
H16,0.038,-2.921,0.343
H17,-1.342,-0.401,2.036
H18,-2.209,1.731,-2.150
H19,-5.648,-0.982,-0.208
H20,-4.175,-3.912,-4.982
H21,-7.150,-4.177,-3.157

Angles: C1–C2–C3 178°, C2–C3–C4 113°, C2–C3–C6 111°, C4–C3–C6 110°, C3–C4–C5 126°, C3–C6–C7 113°, C6–C7–F8 108°, C6–C7–C9 112°, F8–C7–C9 110°, C7–C9–C10 124°

C3 [C@@H]: H12, C4, C6 clockwise seen from C2
C7 [C@@H]: H18, F8, C9 clockwise seen from C6